## Computed conformers (isolated molecules, atoms numbered as in the SMILES, hydrogens last, ±0.4 kJ/mol)

### CO[C@@]12CCC[C@@H]1CC[C@@H]2NO

conformer: shape, relative energy (kJ/mol)
1: C1-O2-C3-C4 -178°; C9-C10-N11-O12 79°; C10-N11-O12-H29 -126°, 0.0
2: C1-O2-C3-C4 178°; C9-C10-N11-O12 163°; C10-N11-O12-H29 110°, 2.8
3: C1-O2-C3-C4 -67°; C9-C10-N11-O12 75°; C10-N11-O12-H29 -125°, 3.6
4: C1-O2-C3-C4 179°; C9-C10-N11-O12 57°; C10-N11-O12-H29 126°, 6.6
5: C1-O2-C3-C4 176°; C9-C10-N11-O12 -180°; C10-N11-O12-H29 -129°, 8.1

### CO[C@@]12CCC[C@@H]1CC[C@H]2NO

1: C1-O2-C3-C4 -54°; C9-C10-N11-O12 -54°; C10-N11-O12-H29 -125°, 0.0
2: C1-O2-C3-C4 -51°; C9-C10-N11-O12 -179°; C10-N11-O12-H29 127°, 0.2
3: C1-O2-C3-C4 58°; C9-C10-N11-O12 -86°; C10-N11-O12-H29 126°, 1.0
4: C1-O2-C3-C4 -178°; C9-C10-N11-O12 -85°; C10-N11-O12-H29 127°, 3.9
5: C1-O2-C3-C4 -69°; C9-C10-N11-O12 -164°; C10-N11-O12-H29 -75°; hydrogen bond O12-H···O2 1.99 Å, 4.3

### CO[C@@]12CCC[C@H]1CC[C@@H]2NO

1: C1-O2-C3-C4 59°; C9-C10-N11-O12 162°; C10-N11-O12-H29 123°, 0.0
2: C1-O2-C3-C4 58°; C9-C10-N11-O12 -180°; C10-N11-O12-H29 -123°, 4.8
3: C1-O2-C3-C4 59°; C9-C10-N11-O12 73°; C10-N11-O12-H29 -125°, 5.9